Bond dissociation enthalpies of CC(=O)CCCOO (calculated, gas phase, 298.15 K, some bonds left out, machine-learned potential, ±0.5 kcal/mol)

bond: radicals formed; bond dissociation enthalpy (kcal/mol)
O-O: CC(=O)CCC[O] + [OH] (hydroxyl radical); 47.1
C-O: [CH2]CCC(C)=O + [O]O; 74.6
C-C: [CH3] (methyl radical) + O=[C]CCCOO; 86.8
C-C: C[C]=O (acetyl radical) + [CH2]CCOO; 87.9
O-H: CC(=O)CCCO[O] + [H] (hydrogen atom); 88.2
C-C: [CH2]C(C)=O + [CH2]COO; 89.1
C-H: CC(=O)[CH]CCOO + [H] (hydrogen atom); 91.8
C-H: [CH2]C(=O)CCCOO + [H] (hydrogen atom); 96.7
C-H: CC(=O)C[CH]COO + [H] (hydrogen atom); 100.1